**Effects of one substituent, calculated (isolated molecules, 298.15 K, machine-learned potential, ±0.02 eV)**

Bond dissociation enthalpy:

substituent: molecule, product, bond dissociation enthalpy (eV)
dimethylamino: CN(C)c1nc2ccc(S(C)(=O)=O)cc2[nH]1, CN(C)C1=Nc2ccc(S(C)(=O)=O)cc2[N]1 + [H], 3.694
amino: CS(=O)(=O)c1ccc2nc(N)[nH]c2c1, CS(=O)(=O)c1ccc2c(c1)[N]C(N)=N2 + [H], 3.888
methylthio: CSc1nc2ccc(S(C)(=O)=O)cc2[nH]1, CSC1=Nc2ccc(S(C)(=O)=O)cc2[N]1 + [H], 4.139
methoxy: COc1nc2ccc(S(C)(=O)=O)cc2[nH]1, COC1=Nc2ccc(S(C)(=O)=O)cc2[N]1 + [H], 4.204
hydroxy: CS(=O)(=O)c1ccc2nc(O)[nH]c2c1, CS(=O)(=O)c1ccc2c(c1)[N]C(O)=N2 + [H], 4.229
fluoro: CS(=O)(=O)c1ccc2nc(F)[nH]c2c1, CS(=O)(=O)c1ccc2c(c1)[N]C(F)=N2 + [H], 4.284
cyclopropyl: CS(=O)(=O)c1ccc2nc(C3CC3)[nH]c2c1, CS(=O)(=O)c1ccc2c(c1)[N]C(C1CC1)=N2 + [H], 4.336
chloro: CS(=O)(=O)c1ccc2nc(Cl)[nH]c2c1, CS(=O)(=O)c1ccc2c(c1)[N]C(Cl)=N2 + [H], 4.364
tert-butyl: CC(C)(C)c1nc2ccc(S(C)(=O)=O)cc2[nH]1, CC(C)(C)C1=Nc2ccc(S(C)(=O)=O)cc2[N]1 + [H], 4.375
ethyl: CCc1nc2ccc(S(C)(=O)=O)cc2[nH]1, CCC1=Nc2ccc(S(C)(=O)=O)cc2[N]1 + [H], 4.379
isopropyl: CC(C)c1nc2ccc(S(C)(=O)=O)cc2[nH]1, CC(C)C1=Nc2ccc(S(C)(=O)=O)cc2[N]1 + [H], 4.379
hydroxymethyl: CS(=O)(=O)c1ccc2nc(CO)[nH]c2c1, CS(=O)(=O)c1ccc2c(c1)[N]C(CO)=N2 + [H], 4.389
ethynyl: C#Cc1nc2ccc(S(C)(=O)=O)cc2[nH]1, C#CC1=Nc2ccc(S(C)(=O)=O)cc2[N]1 + [H], 4.431
aminomethyl: CS(=O)(=O)c1ccc2nc(CN)[nH]c2c1, CS(=O)(=O)c1ccc2c(c1)[N]C(CN)=N2 + [H], 4.472
methylsulfonyl: CS(=O)(=O)c1ccc2nc(S(C)(=O)=O)[nH]c2c1, CS(=O)(=O)C1=Nc2ccc(S(C)(=O)=O)cc2[N]1 + [H], 4.576
nitro: CS(=O)(=O)c1ccc2nc([N+](=O)[O-])[nH]c2c1, CS(=O)(=O)c1ccc2c(c1)[N]C([N+](=O)[O-])=N2 + [H], 4.587
formyl: CS(=O)(=O)c1ccc2nc(C=O)[nH]c2c1, CS(=O)(=O)c1ccc2c(c1)[N]C(C=O)=N2 + [H], 4.653
methoxycarbonyl: COC(=O)c1nc2ccc(S(C)(=O)=O)cc2[nH]1, COC(=O)C1=Nc2ccc(S(C)(=O)=O)cc2[N]1 + [H], 4.664
acetyl: CC(=O)c1nc2ccc(S(C)(=O)=O)cc2[nH]1, CC(=O)C1=Nc2ccc(S(C)(=O)=O)cc2[N]1 + [H], 4.698
carbamoyl: CS(=O)(=O)c1ccc2nc(C(N)=O)[nH]c2c1, CS(=O)(=O)c1ccc2c(c1)[N]C(C(N)=O)=N2 + [H], 4.728

substituent: molecule, product, bond dissociation enthalpy (eV)
H: CNC(=O)NCC(=O)O, C[NH] + O=[C]NCC(=O)O, 4.102
cyclopropyl: O=C(O)CNC(=O)NCC1CC1, O=[C]NCC(=O)O + [NH]CC1CC1, 4.104
ethyl: CCCNC(=O)NCC(=O)O, CCC[NH] + O=[C]NCC(=O)O, 4.105
hydroxymethyl: O=C(O)CNC(=O)NCCO, O=[C]NCC(=O)O + [NH]CCO, 4.105
tert-butyl: CC(C)(C)CNC(=O)NCC(=O)O, CC(C)(C)C[NH] + O=[C]NCC(=O)O, 4.107
ethynyl: C#CCNC(=O)NCC(=O)O, C#CC[NH] + O=[C]NCC(=O)O, 4.107
methyl: CCNC(=O)NCC(=O)O, CC[NH] + O=[C]NCC(=O)O, 4.113
fluoro: O=C(O)CNC(=O)NCF, O=[C]NCC(=O)O + [NH]CF, 4.114
carboxy: O=C(O)CNC(=O)NCC(=O)O, [NH]CC(=O)O + O=[C]NCC(=O)O, 4.118
methoxycarbonyl: COC(=O)CNC(=O)NCC(=O)O, COC(=O)C[NH] + O=[C]NCC(=O)O, 4.122
mercapto: O=C(O)CNC(=O)NCS, O=[C]NCC(=O)O + [NH]CS, 4.124
bromo: O=C(O)CNC(=O)NCBr, O=[C]NCC(=O)O + [NH]CBr, 4.128
chloro: O=C(O)CNC(=O)NCCl, O=[C]NCC(=O)O + [NH]CCl, 4.129
cyano: N#CCNC(=O)NCC(=O)O, N#CC[NH] + O=[C]NCC(=O)O, 4.132
nitro: O=C(O)CNC(=O)NC[N+](=O)[O-], O=[C]NCC(=O)O + [NH]C[N+](=O)[O-], 4.144
phenyl: O=C(O)CNC(=O)NCc1ccccc1, O=[C]NCC(=O)O + [NH]Cc1ccccc1, 4.146
methylthio: CSCNC(=O)NCC(=O)O, CSC[NH] + O=[C]NCC(=O)O, 4.149
formyl: O=CCNC(=O)NCC(=O)O, [NH]CC=O + O=[C]NCC(=O)O, 4.158
hydroxy: O=C(O)CNC(=O)NCO, O=[C]NCC(=O)O + [NH]CO, 4.190
aminomethyl: NCCNC(=O)NCC(=O)O, [NH]CCN + O=[C]NCC(=O)O, 4.207

Proton affinity:

substituent: molecule, product, proton affinity (eV)
nitro: C#CCSC[N+](=O)[O-], C#CC[SH+]C[N+](=O)[O-], 7.892
cyano: C#CCSCC#N, C#CC[SH+]CC#N, 7.939
fluoro: C#CCSCF, C#CC[SH+]CF, 8.112
chloro: C#CCSCCl, C#CC[SH+]CCl, 8.186
bromo: C#CCSCBr, C#CC[SH+]CBr, 8.215
ethynyl: C#CCSCC#C, C#CC[SH+]CC#C, 8.461
formyl: C#CCSCC=O, C#CC[SH+]CC=O, 8.481
methoxy: C#CCSCOC, C#CC[SH+]COC, 8.532
H: C#CCSC, C#CC[SH+]C, 8.554
methylthio: C#CCSCSC, C#CC[SH+]CSC, 8.590
vinyl: C#CCSCC=C, C#CC[SH+]CC=C, 8.631
methoxycarbonyl: C#CCSCC(=O)OC, C#CC[SH+]CC(=O)OC, 8.644
methyl: C#CCSCC, C#CC[SH+]CC, 8.670
acetyl: C#CCSCC(C)=O, C#CC[SH+]CC(C)=O, 8.672
hydroxymethyl: C#CCSCCO, C#CC[SH+]CCO, 8.679
propargyl: C#CCCSCC#C, C#CCC[SH+]CC#C, 8.711
ethyl: C#CCSCCC, C#CC[SH+]CCC, 8.718
isopropyl: C#CCSCC(C)C, C#CC[SH+]CC(C)C, 8.759
acetamido: C#CCSCNC(C)=O, C#CC[SH+]CNC(C)=O, 8.812
aminomethyl: C#CCSCCN, C#CC[SH+]CCN, 8.846